## Conformers, computed (gas phase, atoms numbered as in the SMILES, hydrogens last, ±0.4 kJ/mol)

### CCNC(=O)[C@]12CCN[C@@H]1NCC[C@@H](C(F)F)C2

conformer	shape	relative energy (kJ/mol)
1	C1-C2-N3-C4 -80°; C2-N3-C4-O5 -1°; N3-C4-C6-C7 74°; C13-C14-C15-F16 59°; hydrogen bond N3-H···N9 1.99 Å	0.0
2	C1-C2-N3-C4 -151°; C2-N3-C4-O5 3°; N3-C4-C6-C7 75°; C13-C14-C15-F16 -177°; hydrogen bond N3-H···N9 1.99 Å	2.4
3	C1-C2-N3-C4 153°; C2-N3-C4-O5 2°; N3-C4-C6-C7 74°; C13-C14-C15-F16 59°; hydrogen bond N3-H···N9 1.99 Å	3.0
4	C1-C2-N3-C4 -79°; C2-N3-C4-O5 -4°; N3-C4-C6-C7 127°; C13-C14-C15-F16 59°; hydrogen bond N3-H···N11 1.97 Å	4.3
5	C1-C2-N3-C4 176°; C2-N3-C4-O5 -5°; N3-C4-C6-C7 121°; C13-C14-C15-F16 57°; hydrogen bond N3-H···N11 1.98 Å	7.1

### CCNC(=O)OB(O)c1nnnn1/C=N/O

conformer	shape	relative energy (kJ/mol)
1	C1-C2-N3-C4 -80°; C2-N3-C4-O5 176°; N3-C4-O6-B7 179°; C4-O6-B7-O8 1°; O6-B7-O8-H23 0°; hydrogen bond O8-H···O5 1.80 Å	0.0
2	C1-C2-N3-C4 -78°; C2-N3-C4-O5 172°; N3-C4-O6-B7 -162°; C4-O6-B7-O8 -158°; O6-B7-O8-H23 178°	13.4
3	C1-C2-N3-C4 76°; C2-N3-C4-O5 -176°; N3-C4-O6-B7 -176°; C4-O6-B7-O8 -3°; O6-B7-O8-H23 0°; hydrogen bond O8-H···O5 1.84 Å	14.5
4	C1-C2-N3-C4 179°; C2-N3-C4-O5 173°; N3-C4-O6-B7 160°; C4-O6-B7-O8 172°; O6-B7-O8-H23 -4°	23.9
5	C1-C2-N3-C4 -164°; C2-N3-C4-O5 12°; N3-C4-O6-B7 134°; C4-O6-B7-O8 154°; O6-B7-O8-H23 -6°	25.2

### CCNC(=O)OB(O)c1nnnn1/C=N\O

conformer	shape	relative energy (kJ/mol)
1	C1-C2-N3-C4 -83°; C2-N3-C4-O5 -3°; N3-C4-O6-B7 179°; C4-O6-B7-O8 0°; O6-B7-O8-H23 0°; hydrogen bond O8-H···O5 1.81 Å; hydrogen bond O16-H···N12 1.81 Å	0.0
2	C1-C2-N3-C4 -80°; C2-N3-C4-O5 177°; N3-C4-O6-B7 -175°; C4-O6-B7-O8 4°; O6-B7-O8-H23 -6°; hydrogen bond O8-H···O5 1.85 Å	5.0
3	C1-C2-N3-C4 -84°; C2-N3-C4-O5 -3°; N3-C4-O6-B7 179°; C4-O6-B7-O8 0°; O6-B7-O8-H23 0°; hydrogen bond O8-H···O5 1.81 Å	9.0
4	C1-C2-N3-C4 -167°; C2-N3-C4-O5 9°; N3-C4-O6-B7 131°; C4-O6-B7-O8 171°; O6-B7-O8-H23 -7°	24.5